## Calculated reaction enthalpies from bond strengths (isolated molecules, 298.15 K, bond dissociation enthalpies in kJ/mol, ±2 kJ/mol)

C#CN1CCN(C(C)(C)C)CC1 + [H][H] (hydrogen) → C#CN1CCNCC1 + CC(C)C (isobutane): ΔH -48 kJ/mol
  broken: N-C in C#CN1CCN(C(C)(C)C)CC1 318, H-H in [H][H] (hydrogen) 435
  formed: N-H in C#CN1CCNCC1 396, C-H in CC(C)C (isobutane) 405